Electron affinities of radicals, computed (isolated molecules, 298.15 K, from a machine-learned potential, ±0.02 eV):

{"radical": "[CH2]C(=O)NCNC(=O)C(N)c1ccccc1", "anion": "[CH2-]C(=O)NCNC(=O)C(N)c1ccccc1", "electron_affinity_ev": 1.960}
{"radical": "CC(=O)[N]CNC(=O)C(N)c1ccccc1", "anion": "CC(=O)[N-]CNC(=O)C(N)c1ccccc1", "electron_affinity_ev": 3.279}
{"radical": "CC(=O)NC[N]C(=O)C(N)c1ccccc1", "anion": "CC(=O)NC[N-]C(=O)C(N)c1ccccc1", "electron_affinity_ev": 3.488}
{"radical": "CC(=O)NCNC(=O)[C](N)c1ccccc1", "anion": "CC(=O)NCNC(=O)[C-](N)c1ccccc1", "electron_affinity_ev": 1.673}
{"radical": "[CH2]C(=O)OC(N)C(=O)NCBr", "anion": "[CH2-]C(=O)OC(N)C(=O)NCBr", "electron_affinity_ev": 2.621}
{"radical": "[CH2]C(=O)OC(N)C(=O)NCC(=O)O", "anion": "[CH2-]C(=O)OC(N)C(=O)NCC(=O)O", "electron_affinity_ev": 2.689}
{"radical": "CC(=O)O[C](N)C(=O)NCC(=O)O", "anion": "CC(=O)O[C-](N)C(=O)NCC(=O)O", "electron_affinity_ev": 1.524}
{"radical": "CC(=O)OC(N)C(=O)[N]CC(=O)O", "anion": "CC(=O)OC(N)C(=O)[N-]CC(=O)O", "electron_affinity_ev": 3.846}
{"radical": "CC(=O)OC(N)C(=O)N[CH]C(=O)O", "anion": "CC(=O)OC(N)C(=O)N[CH-]C(=O)O", "electron_affinity_ev": 1.915}
{"radical": "CC(=O)OC(N)C(=O)NCC([O])=O", "anion": "CC(=O)OC(N)C(=O)NCC(=O)[O-]", "electron_affinity_ev": 4.089}